Geometry and vibrations of O=C(O)C/C=C\C=C\c1ccc(Cl)cc1, C12H11ClO2 (calculated, isolated molecules, Å, at the energy minimum)

Frequencies (harmonic, cm-1): 23, 26, 46, 53, 80, 126, 159, 184, 204, 272, 299, 337, 399, 413, 422, 454, 483, 526, 570, 609, 634, 648, 697, 713, 736, 771, 832, 839, 854, 886, 908, 956, 962, 971, 984, 998, 1010, 1032, 1118, 1124, 1131, 1172, 1200, 1227, 1244, 1263, 1296, 1310, 1324, 1336, 1347, 1387, 1425, 1446, 1491, 1530, 1610, 1639, 1654, 1688, 1810, 3084, 3141, 3141, 3156, 3179, 3180, 3192, 3195, 3212, 3213, 3769
Zero-point energy: 528 kJ/mol
Entropy at 298.15 K (vibrations below 60 cm^-1 counted as 60): 506.9 J/(mol K)
Rotational constants (GHz): 1.324, 0.181, 0.163

26
O=C(O)C/C=C\C=C\c1ccc(Cl)cc1
H -1.8895 -0.8296 1.2350
H 1.7220 2.4089 1.2422
O 0.2690 4.6940 -0.5500
H 1.0198 -0.7317 -1.2135
H -1.1778 -5.1128 -0.5525
H -1.8534 1.4185 2.0819
C 0.5433 -1.6873 -1.0434
H -0.8499 3.5649 2.3312
C 0.9901 3.2065 1.1425
Cl 0.8617 -5.3830 -2.5094
O 1.1428 2.7435 -1.2202
H 1.3717 4.0986 1.6336
C 0.9638 -2.7846 -1.7778
C -0.6999 -4.1533 -0.6824
H 1.7625 -2.6941 -2.4989
C -0.3531 0.5238 0.8059
C 0.8348 3.4914 -0.3288
C -1.1114 -3.0445 0.0459
H -1.9223 -3.1480 0.7548
H 0.5722 0.7085 0.2751
C 0.3399 -4.0133 -1.5891
C -0.4968 -1.7989 -0.1114
H 0.1625 4.7732 -1.5064
C -0.3342 2.8126 1.7511
C -0.9028 1.6055 1.5956
C -0.9651 -0.6689 0.6889